Geometry, computed (gas phase, Å, at the energy minimum)

**CCC(=O)/C=C(/O)CF, C6H9FO2**

18
C6H9FO2
C 0.124 -0.208 1.075
C 1.360 -0.726 1.202
F 3.497 -1.480 0.575
C -0.414 0.184 -0.223
O 0.218 0.045 -1.263
H -3.294 1.593 -1.545
H -1.629 1.886 -2.061
H 2.542 -0.036 -0.469
H -0.475 -0.081 1.966
O 1.822 -1.072 2.412
C -1.804 0.781 -0.218
H -1.787 1.646 0.450
H -2.470 0.057 0.258
H 1.908 -1.674 -0.659
C -2.296 1.162 -1.601
H 2.718 -1.411 2.300
H -2.330 0.292 -2.253
C 2.310 -0.959 0.052

Rotational constants (GHz): 4.101, 0.770, 0.657

**CCC(=O)/C=C(\O)CF, C6H9FO2**

18
C6H9FO2
H 2.830 2.305 -1.251
C 1.560 1.017 -0.138
H 3.678 1.159 -0.194
H -0.943 -2.138 -0.122
C -2.728 -1.293 0.775
C 0.668 0.056 -0.475
H -1.772 -1.005 -1.151
C -1.500 -1.197 -0.109
H 0.546 1.588 1.307
O 1.411 1.842 0.890
H -2.447 -1.492 1.807
H -3.288 -0.361 0.764
H -3.381 -2.094 0.432
F 2.986 0.418 -1.933
H 0.865 -0.573 -1.326
C -0.539 -0.114 0.309
O -0.781 0.600 1.290
C 2.835 1.283 -0.873

Rotational constants (GHz): 3.543, 0.804, 0.663

**CCC(=O)/C=C(\O)Cc1ccccc1, C12H14O2**

28
C12H14O2
H 3.764 -2.974 -0.991
O -2.683 -0.044 1.297
C 2.630 -2.294 0.702
C 0.402 -2.549 -0.934
H -1.895 -2.341 0.399
H 3.493 -2.196 1.345
H -1.041 4.776 0.386
C -1.198 2.007 0.075
C -0.299 3.009 -0.607
O -2.288 2.360 0.546
C 1.665 -2.856 -1.428
H -1.824 4.439 -1.146
C -0.869 4.415 -0.626
H -0.184 5.097 -1.126
H 0.668 2.978 -0.099
C 0.238 -2.113 0.379
H 1.775 -3.198 -2.448
C 1.365 -1.988 1.191
C -0.738 0.638 0.156
H 1.248 -1.650 2.213
C -1.122 -1.758 0.905
C 2.782 -2.729 -0.610
H 0.219 0.367 -0.262
C -1.498 -0.312 0.761
H -2.833 0.926 1.147
H -0.110 2.642 -1.619
H -0.467 -2.650 -1.572
H -1.202 -2.002 1.966

Rotational constants (GHz): 1.179, 0.352, 0.301

**CCC(=O)/C=C(/O)F, C5H7FO2**

15
C5H7FO2
O -0.966 1.112 -1.361
C -0.291 0.534 -0.529
C -1.966 -1.341 -0.644
C -0.689 -0.828 -0.003
H -1.853 -1.421 -1.722
H -2.220 -2.321 -0.245
C 0.930 1.193 -0.038
H 1.131 2.161 -0.475
H 2.995 2.187 0.878
O 2.899 1.339 1.322
F 1.677 -0.420 1.487
H 0.142 -1.515 -0.172
C 1.797 0.739 0.874
H -2.794 -0.662 -0.455
H -0.791 -0.756 1.082

Rotational constants (GHz): 4.244, 1.183, 0.935

**CCC(=O)/C=C(\O)F, C5H7FO2**

15
C5H7FO2
C 0.013 0.176 0.092
H -0.326 -1.014 -1.614
O 0.478 2.710 1.145
H -1.358 -2.960 -0.436
H -1.092 -2.176 1.125
C 1.191 2.252 0.168
O -0.723 0.528 1.028
H -2.229 -1.482 -0.016
H 1.694 0.743 -1.227
C -1.276 -1.999 0.068
H 0.801 -1.695 -0.475
C -0.159 -1.177 -0.546
H -0.173 1.956 1.338
C 1.049 1.037 -0.417
F 2.111 3.100 -0.233

Rotational constants (GHz): 5.928, 1.055, 0.906

**CCC(=O)/C=C(/O)P(C)C, C7H13O2P**

23
C7H13O2P
H -0.581 -1.940 -1.717
H -2.349 -1.786 -1.689
C -0.035 0.481 1.467
O -1.198 0.121 1.326
H 2.188 -0.750 2.514
C 0.848 0.723 0.334
H -1.441 -1.689 -0.175
P -1.345 0.384 -1.423
H 1.884 0.982 0.517
C 0.561 0.655 2.844
C 0.408 0.707 -0.943
C -1.147 0.427 -3.263
H 1.200 1.538 2.861
H 1.808 -0.473 4.213
C -1.421 -1.443 -1.232
H 0.908 0.960 -2.765
H -0.962 1.443 -3.616
O 1.311 1.046 -1.898
C 1.375 -0.584 3.221
H -0.259 0.800 3.545
H -0.389 -0.254 -3.660
H -2.105 0.122 -3.683
H 0.741 -1.469 3.222

Rotational constants (GHz): 2.125, 0.658, 0.566